Geometry and vibrations (calculated, isolated molecules, Å, at the energy minimum)

Oc1ccc(OC(F)(F)F)[nH]1, C5H4F3NO2:

15
Oc1ccc(OC(F)(F)F)[nH]1
O -2.821 0.865 -0.764
C -1.484 0.838 -0.554
C -0.544 1.806 -0.329
C 0.715 1.133 -0.189
C 0.460 -0.195 -0.329
O 1.298 -1.287 -0.339
C 1.606 -1.792 0.880
F 2.350 -2.863 0.687
F 2.285 -0.931 1.629
F 0.519 -2.145 1.565
N -0.882 -0.383 -0.557
H -3.113 1.778 -0.736
H -0.720 2.866 -0.278
H 1.677 1.576 -0.008
H -1.344 -1.265 -0.681

Vibrational wavenumbers, cm⁻¹: 26, 66, 96, 184, 240, 276, 335, 369, 385, 429, 505, 545, 608, 636, 658, 671, 702, 740, 777, 824, 908, 1010, 1023, 1058, 1170, 1226, 1231, 1257, 1283, 1303, 1311, 1465, 1542, 1603, 1653, 3260, 3279, 3687, 3868
Zero-point energy: 2.616 eV
Entropy at 298.15 K (vibrations below 60 cm^-1 counted as 60): 409.5 J/(mol K)
Rotational constants (GHz): 2.826, 0.636, 0.582

Sc1ccc(-c2ccncc2)[nH]1, C9H8N2S:

20
Sc1ccc(-c2ccncc2)[nH]1
S -4.154 -0.748 1.061
C -2.531 -0.107 1.123
C -1.956 0.805 1.983
C -0.632 1.024 1.539
C -0.427 0.243 0.416
C 0.756 0.076 -0.417
C 0.909 -1.004 -1.288
C 2.064 -1.103 -2.053
N 3.067 -0.224 -2.010
C 2.916 0.806 -1.170
C 1.801 1.001 -0.371
N -1.591 -0.440 0.182
H -3.923 -1.878 1.744
H -2.444 1.246 2.833
H 0.102 1.661 2.001
H 0.161 -1.781 -1.363
H 2.192 -1.937 -2.730
H 3.731 1.517 -1.142
H 1.741 1.870 0.269
H -1.782 -1.028 -0.608

Vibrational wavenumbers, cm⁻¹: 35, 87, 106, 188, 207, 256, 300, 329, 382, 444, 502, 514, 538, 624, 673, 680, 691, 748, 794, 831, 870, 875, 944, 958, 975, 976, 1002, 1008, 1062, 1086, 1090, 1112, 1195, 1243, 1246, 1268, 1331, 1350, 1408, 1439, 1464, 1482, 1532, 1591, 1614, 1652, 2668, 3171, 3175, 3190, 3203, 3252, 3268, 3670
Zero-point energy: 4.110 eV
Entropy at 298.15 K (vibrations below 60 cm^-1 counted as 60): 418.7 J/(mol K)
Rotational constants (GHz): 2.636, 0.390, 0.342

c1c[nH]c(C2CCC2)c1, C8H11N:

20
c1c[nH]c(C2CCC2)c1
C -2.462 -0.733 -1.735
C -1.891 0.467 -2.076
N -0.822 0.672 -1.241
C -0.695 -0.378 -0.366
C 0.376 -0.429 0.656
C 0.581 0.752 1.641
C 2.097 0.471 1.588
C 1.863 -0.258 0.248
C -1.706 -1.266 -0.655
H -3.322 -1.176 -2.206
H -2.151 1.184 -2.833
H -0.222 1.474 -1.268
H 0.263 -1.353 1.222
H 0.341 1.702 1.161
H 0.070 0.704 2.600
H 2.775 1.320 1.597
H 2.392 -0.230 2.367
H 1.956 0.430 -0.594
H 2.434 -1.158 0.032
H -1.877 -2.196 -0.140

Vibrational wavenumbers, cm⁻¹: 44, 119, 130, 246, 366, 385, 478, 552, 627, 681, 713, 719, 787, 805, 862, 874, 896, 914, 937, 947, 973, 1027, 1033, 1047, 1102, 1133, 1144, 1203, 1236, 1252, 1257, 1257, 1272, 1283, 1303, 1363, 1444, 1473, 1484, 1493, 1511, 1523, 1623, 3052, 3054, 3070, 3075, 3117, 3120, 3134, 3243, 3256, 3275, 3682
Zero-point energy: 4.748 eV
Entropy at 298.15 K (vibrations below 60 cm^-1 counted as 60): 368.6 J/(mol K)
Rotational constants (GHz): 4.774, 0.983, 0.933

c1cc(C2CC2)[nH]c1C1CC1, C10H13N:

24
c1cc(C2CC2)[nH]c1C1CC1
C -0.761 -0.781 -1.355
C -1.668 -0.115 -0.482
C -0.943 0.775 0.274
C -1.345 1.716 1.333
C -2.518 1.372 2.204
C -1.132 1.338 2.782
N 0.368 0.662 -0.121
C 0.496 -0.282 -1.111
C 1.808 -0.597 -1.701
C 2.755 -1.517 -0.963
C 2.065 -1.984 -2.211
H -1.000 -1.534 -2.087
H -2.733 -0.261 -0.419
H -1.223 2.767 1.103
H -3.002 0.426 2.021
H -3.173 2.176 2.503
H -0.849 2.119 3.471
H -0.698 0.369 2.971
H 1.134 1.159 0.295
H 2.278 0.202 -2.261
H 2.406 -1.919 -0.024
H 3.811 -1.302 -1.013
H 1.269 -2.704 -2.099
H 2.655 -2.087 -3.109

Vibrational wavenumbers, cm⁻¹: 37, 39, 104, 133, 165, 220, 299, 390, 418, 484, 507, 579, 631, 671, 697, 784, 798, 801, 833, 835, 849, 895, 900, 936, 937, 999, 1005, 1051, 1052, 1054, 1081, 1082, 1086, 1108, 1132, 1133, 1194, 1205, 1205, 1219, 1237, 1261, 1263, 1383, 1401, 1436, 1462, 1470, 1471, 1512, 1512, 1576, 1645, 3142, 3143, 3146, 3147, 3156, 3157, 3236, 3236, 3241, 3250, 3251, 3255, 3669
Zero-point energy: 5.654 eV
Entropy at 298.15 K (vibrations below 60 cm^-1 counted as 60): 417.7 J/(mol K)
Rotational constants (GHz): 3.128, 0.572, 0.520